# Electron affinities of radicals, calculated (gas phase, 298.15 K, ±2 kJ/mol)

{"radical": "C[C](C(N)=O)C(=O)NC[N+](=O)[O-]", "anion": "C[C-](C(N)=O)C(=O)NC[N+](=O)[O-]", "electron_affinity_kj_per_mol": 273}
{"radical": "CC(C([NH])=O)C(=O)NC[N+](=O)[O-]", "anion": "CC(C([NH-])=O)C(=O)NC[N+](=O)[O-]", "electron_affinity_kj_per_mol": 368}
{"radical": "CC(C(N)=O)C(=O)[N]C[N+](=O)[O-]", "anion": "CC(C(N)=O)C(=O)[N-]C[N+](=O)[O-]", "electron_affinity_kj_per_mol": 392}
{"radical": "COc1ccc(CC([NH])(C#N)C(F)(F)F)cc1", "anion": "COc1ccc(CC([NH-])(C#N)C(F)(F)F)cc1", "electron_affinity_kj_per_mol": 232}
{"radical": "[O]CNc1csnn1", "anion": "[O-]CNc1csnn1", "electron_affinity_kj_per_mol": 262}
{"radical": "OC[N]c1csnn1", "anion": "OC[N-]c1csnn1", "electron_affinity_kj_per_mol": 221}
{"radical": "[CH2]C(=O)NC1CCCC(C)N1", "anion": "[CH2-]C(=O)NC1CCCC(C)N1", "electron_affinity_kj_per_mol": 165}
{"radical": "CC(=O)[N]C1CCCC(C)N1", "anion": "CC(=O)[N-]C1CCCC(C)N1", "electron_affinity_kj_per_mol": 274}
{"radical": "CC(=O)NC1CCCC(C)[N]1", "anion": "CC(=O)NC1CCCC(C)[N-]1", "electron_affinity_kj_per_mol": 135}
{"radical": "CCc1ncc(C([NH])=O)cn1", "anion": "CCc1ncc(C([NH-])=O)cn1", "electron_affinity_kj_per_mol": 330}
{"radical": "CCc1ncc(C(C)(F)CCN(C)C)nc1[NH]", "anion": "CCc1ncc(C(C)(F)CCN(C)C)nc1[NH-]", "electron_affinity_kj_per_mol": 242}
{"radical": "[O]Cc1ccc(N[N+](=O)[O-])cc1", "anion": "O=[N+]([O-])Nc1ccc(C[O-])cc1", "electron_affinity_kj_per_mol": 241}